**Calculated conformers (gas phase, atoms numbered as in the SMILES, hydrogens last, machine-learned potential, ±0.1 kcal/mol)**

O=C1NC(=O)[C@@H](c2ccco2)[C@@H]1OC(F)(F)F:

conformer	shape	energy above the lowest (kcal/mol)
1	C4-C6-C7-C8 -110°; C6-C12-O13-C14 110°; C12-O13-C14-F15 -58°	0.00
2	C4-C6-C7-C8 -116°; C6-C12-O13-C14 91°; C12-O13-C14-F15 59°	0.15
3	C4-C6-C7-C8 -17°; C6-C12-O13-C14 90°; C12-O13-C14-F15 -62°	0.93
4	C4-C6-C7-C8 -11°; C6-C12-O13-C14 119°; C12-O13-C14-F15 -61°	1.28

O=C1NC(=O)[C@@H](c2ccco2)[C@H]1OC(F)(F)F:

conformer	shape	energy above the lowest (kcal/mol)
1	C4-C6-C7-C8 -127°; C6-C12-O13-C14 -95°; C12-O13-C14-F15 54°	0.00
2	C4-C6-C7-C8 4°; C6-C12-O13-C14 -139°; C12-O13-C14-F15 -179°	1.36

O=C1NC(=O)[C@@H](c2ccco2)[C@@H]1c1ccco1:

conformer	shape	energy above the lowest (kcal/mol)
1	C4-C6-C7-C8 -116°; C6-C12-C13-C14 125°	0.00
2	C4-C6-C7-C8 -116°; C6-C12-C13-C14 -129°	0.62
3	C4-C6-C7-C8 -13°; C6-C12-C13-C14 -130°	1.26
4	C4-C6-C7-C8 -13°; C6-C12-C13-C14 -130°	1.27

O=C1NC(=O)[C@@H](c2cccs2)[C@@H]1B(O)O:

conformer	shape	energy above the lowest (kcal/mol)
1	C4-C6-C7-C8 -1°; C6-C12-B13-O14 27°; C12-B13-O14-H22 179°; C12-B13-O15-H23 5°; hydrogen bond O15-H···O1 2.02 Å	0.00
2	C4-C6-C7-C8 73°; C6-C12-B13-O14 -156°; C12-B13-O14-H22 6°; C12-B13-O15-H23 179°; hydrogen bond O14-H···O1 2.04 Å	0.71
3	C4-C6-C7-C8 -95°; C6-C12-B13-O14 141°; C12-B13-O14-H22 177°; C12-B13-O15-H23 -177°	7.37